Computed enthalpies of isomers (isolated molecules, 298.15 K)

**C6H10OS (±0.8 kJ/mol)**

isomer,relative enthalpy (kJ/mol)
OC[C@H]1CS[C@H]2C[C@@H]12,0.0
OC[C@H]1CS[C@@H]2C[C@H]12,0.7

**C12H11NOS (±1 kJ/mol)**

isomer,relative enthalpy (kJ/mol)
C=C[C@H](Oc1ccccc1)S/C=C\C#N,0.0
C=C[C@H](Oc1ccccc1)S/C=C/C#N,1.6

**C10H11BrOS (±2 kJ/mol)**

isomer,relative enthalpy (kJ/mol)
Cc1ccc(CC(=O)SCBr)cc1,0.0
Cc1ccc(CSC(=O)CBr)cc1,1.6
S=C(CBr)OCCc1ccccc1,59.0
S=C(CCc1ccccc1)OCBr,60.2

**C14H13NO2 (±1.1 kJ/mol)**

isomer,relative enthalpy (kJ/mol)
C#CC/C(=C\c1ccc([N+](=O)[O-])cc1)C1CC1,0.0
C#CC/C(=C/c1ccc([N+](=O)[O-])cc1)C1CC1,0.3